**Calculated conformers (isolated molecules, atoms numbered as in the SMILES, hydrogens last, ±0.004 eV)**

CO[C@]12CCC[C@@H]1CCCN2[C@H](O)c1n[nH]nc1P(C)C

conformer	shape	relative energy (eV)
1	C1-O2-C3-C4 -59°; C10-N11-C12-O13 65°; N11-C12-O13-H39 -115°; N11-C12-C14-N15 121°; N17-C18-P19-C20 7°; hydrogen bond O13-H···N15 2.07 Å	0.000
2	C1-O2-C3-C4 -74°; C10-N11-C12-O13 67°; N11-C12-O13-H39 -120°; N11-C12-C14-N15 126°; N17-C18-P19-C20 21°; hydrogen bond O13-H···N15 2.04 Å	0.075
3	C1-O2-C3-C4 -34°; C10-N11-C12-O13 -180°; N11-C12-O13-H39 -69°; N11-C12-C14-N15 73°; N17-C18-P19-C20 37°; O2 on C3 axial; C4 on C3 equatorial; C6 on C7 equatorial; C12 on N11 equatorial	0.128
4	C1-O2-C3-C4 7°; C10-N11-C12-O13 -66°; N11-C12-O13-H39 -48°; N11-C12-C14-N15 103°; N17-C18-P19-C20 -99°; hydrogen bond O13-H···O2 1.94 Å	0.214

CO[C@]12CCC[C@H]1CCNC2

conformer	shape	relative energy (eV)
1	C1-O2-C3-C4 -72°; O2 on C3 equatorial; C4 on C3 axial; C6 on C7 equatorial	0.000
2	C1-O2-C3-C4 177°; O2 on C3 equatorial; C4 on C3 axial; C6 on C7 equatorial	0.040
3	C1-O2-C3-C4 56°; O2 on C3 equatorial; C4 on C3 axial; C6 on C7 equatorial	0.103
4	C1-O2-C3-C4 -72°	0.137
5	C1-O2-C3-C4 50°	0.152

CO[C@]12CCC[C@@H]1CCNC2

conformer	shape	relative energy (eV)
1	C1-O2-C3-C4 -73°; O2 on C3 axial; C4 on C3 equatorial; C6 on C7 equatorial	0.000
2	C1-O2-C3-C4 50°; O2 on C3 axial; C4 on C3 equatorial; C6 on C7 equatorial	0.145
3	C1-O2-C3-C4 -55°	0.259
4	C1-O2-C3-C4 -149°; O2 on C3 axial; C4 on C3 equatorial; C6 on C7 equatorial	0.262